Calculated heats of reaction (isolated molecules, 298.15 K, ±0.8 kcal/mol)

reaction: type | heat of reaction (kcal/mol) | Gibbs energy of reaction (kcal/mol) | log10 K
- CCc1nc(-c2ccccc2)co1 + chlorine, ClCl → ClCCc1nc(-c2ccccc2)co1 + hydrogen chloride, Cl: chlorination of a saturated carbon | -28.0 | -27.7 | 20.3
- CCc1nc(-c2ccccc2)co1 + methane, C → ethane, CC + Cc1nc(-c2ccccc2)co1: exchange of groups with methane | 2.2 | 1.2 | -0.9
- CCc1nc(-c2ccccc2)co1 + nitric acid, O[N+](=O)[O-] → CCc1nc(-c2ccc([N+](=O)[O-])cc2)co1 + water, O: nitration of the aromatic ring with nitric acid | -31.0 | -29.6 | 21.7
- CCc1nc(-c2ccccc2)co1 + chlorine, ClCl → CCc1nc(-c2ccccc2)c(Cl)o1 + hydrogen chloride, Cl: chlorination of the aromatic ring | -25.7 | -25.0 | 18.4
- CCc1nc(-c2ccccc2)co1 + nitric acid, O[N+](=O)[O-] → CCc1nc(-c2cccc([N+](=O)[O-])c2)co1 + water, O: nitration of the aromatic ring with nitric acid | -31.2 | -29.7 | 21.8
- CCc1nc(-c2ccccc2)co1 + chlorine, ClCl → CC(Cl)c1nc(-c2ccccc2)co1 + hydrogen chloride, Cl: chlorination of a saturated carbon | -27.7 | -26.8 | 19.7
- CCc1nc(-c2ccccc2)co1 + chlorine, ClCl → CCc1nc(-c2ccccc2Cl)co1 + hydrogen chloride, Cl: chlorination of the aromatic ring | -28.8 | -27.9 | 20.5
- CCc1nc(C(=O)O)co1 + chlorine, ClCl → CC(Cl)c1nc(C(=O)O)co1 + hydrogen chloride, Cl: chlorination of a saturated carbon | -26.5 | -25.7 | 18.8
- CCc1nc(C(=O)O)co1 + methylamine, CN → CCc1nc(C(=O)NC)co1 + water, O: condensation of the acid with methylamine | -10.3 | -10.0 | 7.3
- CCc1nc(C(=O)O)co1 + chlorine, ClCl → O=C(O)c1coc(CCCl)n1 + hydrogen chloride, Cl: chlorination of a saturated carbon | -27.0 | -26.2 | 19.2
- CCc1nc(C(=O)O)co1 + chlorine, ClCl → CCc1nc(C(=O)O)c(Cl)o1 + hydrogen chloride, Cl: chlorination of the aromatic ring | -24.2 | -23.8 | 17.4
- CCc1nc(C(=O)O)co1 → CCc1ncco1 + carbon dioxide, O=C=O: loss of carbon dioxide | -4.9 | -15.8 | 11.6
- CCc1nc(C(=O)O)co1 + nitric acid, O[N+](=O)[O-] → CCc1nc(C(=O)O)c([N+](=O)[O-])o1 + water, O: nitration of the aromatic ring with nitric acid | -16.5 | -14.8 | 10.8
- CCc1nc(C(=O)O)co1 + methane, C → ethane, CC + Cc1nc(C(=O)O)co1: exchange of groups with methane | 2.3 | 1.3 | -1.0
- CCc1nc(C(=O)O)co1 + methanol, CO → CCc1nc(C(=O)OC)co1 + water, O: esterification with methanol | -4.0 | -3.1 | 2.3